Enthalpies of isomers of C13H22N4OS2 (calculated, gas phase, 298.15 K, machine-learned potential, ±1.3 kJ/mol)

isomer	relative enthalpy (kJ/mol)
C/C=C\[C@](OCN)(c1nnsn1)[C@H]1CCC[C@H](S)[C@@H]1C	10
C/C=C/[C@](OCN)(c1nnsn1)[C@@H]1CCC[C@H](S)[C@H]1C	5
C/C=C/[C@](OCN)(c1nnsn1)[C@H]1CCC[C@H](S)[C@H]1C	4
C/C=C/[C@](OCN)(c1nnsn1)[C@H]1CCC[C@@H](S)[C@@H]1C	0